# Computed conformers of C[C@H]1CCC[C@H]2CC[C@H](Cl)C[C@@H]2C1 (gas phase, atoms numbered as in the SMILES, hydrogens last, ±0.4 kJ/mol)

conformer	shape	relative energy (kJ/mol)
1	C5 on C6 equatorial; Cl10 on C9 equatorial; C13 on C12 equatorial	0.0
2	C5 on C6 equatorial; Cl10 on C9 equatorial; C13 on C12 equatorial	11.7
3	differs in other angles	27.9